**Computed bond dissociation enthalpies of CSCC(C)CNC(C)=O (isolated molecules, 298.15 K, from a machine-learned potential, ±0.5 kcal/mol)**

bond,radicals formed,bond dissociation enthalpy (kcal/mol)
N-H,CSCC(C)C[N]C(C)=O + [H],106.7
C-H,[CH2]C(CNC(C)=O)CSC + [H],101.8
C-H,[CH2]C(=O)NCC(C)CSC + [H],98.4
C-N,[CH2]C(C)CSC + CC([NH])=O,97.2
C-N,CSCC(C)C[NH] + C[C]=O,96.9
C-H,CSC[C](C)CNC(C)=O + [H],95.1
C-H,[CH2]SCC(C)CNC(C)=O + [H],94.2
C-H,CSCC(C)[CH]NC(C)=O + [H],92.8
C-H,CS[CH]C(C)CNC(C)=O + [H],91.9
C-C,CSCC(C)CN[C]=O + [CH3],88.4
C-C,CSC[CH]CNC(C)=O + [CH3],88.3
C-C,[CH2]SC + C[CH]CNC(C)=O,82.1
C-C,C[CH]CSC + [CH2]NC(C)=O,81.9
C-S,[CH3] + CC(=O)NCC(C)C[S],73.9
C-S,C[S] + [CH2]C(C)CNC(C)=O,73.9